# Geometry of CN[C@H]1C[C@@H](C#N)Nc2cnccc21, C10H12N4, calculated (gas phase, Å, at the energy minimum)

Rotational constants (GHz): 1.071, 0.622, 0.484

26
CN[C@H]1C[C@@H](C#N)Nc2cnccc21
C -0.046 -1.353 2.775
N -0.484 -1.072 1.419
C -0.235 0.289 0.960
C 1.226 0.771 0.970
C 1.991 0.346 -0.280
C 2.099 -1.132 -0.369
N 2.187 -2.282 -0.466
N 1.340 0.921 -1.437
C -0.044 0.717 -1.537
C -0.673 0.830 -2.783
N -1.978 0.697 -2.971
C -2.730 0.435 -1.892
C -2.201 0.299 -0.621
C -0.830 0.445 -0.419
H -0.356 -2.361 3.042
H 1.036 -1.283 2.934
H -0.535 -0.659 3.459
H -0.094 -1.743 0.771
H -0.786 0.942 1.644
H 1.243 1.861 0.984
H 1.740 0.417 1.862
H 3.008 0.732 -0.233
H 1.825 0.747 -2.304
H -0.074 1.040 -3.663
H -3.792 0.326 -2.065
H -2.839 0.067 0.220